Calculated electron affinities of radicals (gas phase, 298.15 K, from a machine-learned potential, ±0.03 eV)

| radical | anion | electron affinity (eV) |
| --- | --- | --- |
| [CH2]C(=O)Nc1c[nH]c(C(C)(C)C)n1 | [CH2-]C(=O)Nc1c[nH]c(C(C)(C)C)n1 | 1.604 |
| COC(=O)[C](N)C(=O)NCCc1ccccc1 | COC(=O)[C-](N)C(=O)NCCc1ccccc1 | 1.718 |
| COC(=O)C([NH])C(=O)NCCc1ccccc1 | COC(=O)C([NH-])C(=O)NCCc1ccccc1 | 2.030 |
| CC(=O)[N]c1c[nH]c(C(C)(C)C)n1 | CC(=O)[N-]c1c[nH]c(C(C)(C)C)n1 | 2.303 |
| CC(=O)NC1=C[N]C(C(C)(C)C)=N1 | CC(=O)Nc1c[n-]c(C(C)(C)C)n1 | 2.530 |
| COC(=O)C(N)C(=O)[N]CCc1ccccc1 | COC(=O)C(N)C(=O)[N-]CCc1ccccc1 | 3.287 |